# Conformers, calculated (gas phase, atoms numbered as in the SMILES, hydrogens last, ±0.1 kcal/mol)

## COC(=O)c1ccccc1N(C)C1CCC1

| conformer | shape | ΔE (kcal/mol) |
| --- | --- | --- |
| 1 | C1-O2-C3-O4 2°; O2-C3-C5-C6 25°; C9-C10-N11-C12 -130°; C10-N11-C13-C14 160° | 0.00 |
| 2 | C1-O2-C3-O4 2°; O2-C3-C5-C6 -141°; C9-C10-N11-C12 -119°; C10-N11-C13-C14 164° | 0.10 |
| 3 | C1-O2-C3-O4 1°; O2-C3-C5-C6 -141°; C9-C10-N11-C12 14°; C10-N11-C13-C14 -146° | 0.23 |
| 4 | C1-O2-C3-O4 1°; O2-C3-C5-C6 37°; C9-C10-N11-C12 71°; C10-N11-C13-C14 142° | 0.42 |
| 5 | C1-O2-C3-O4 3°; O2-C3-C5-C6 -128°; C9-C10-N11-C12 79°; C10-N11-C13-C14 149° | 1.06 |

## COC(=O)c1ccccc1NC(=O)Nc1c(Cl)cncc1C(C)=O

| conformer | shape | ΔE (kcal/mol) |
| --- | --- | --- |
| 1 | C1-O2-C3-O4 0°; O2-C3-C5-C6 0°; C9-C10-N11-C12 2°; C10-N11-C12-O13 5°; N11-C12-N14-C15 -176°; hydrogen bond N11-H···O4 1.80 Å; hydrogen bond N14-H···O24 1.85 Å | 0.00 |
| 2 | C1-O2-C3-O4 0°; O2-C3-C5-C6 -1°; C9-C10-N11-C12 6°; C10-N11-C12-O13 5°; N11-C12-N14-C15 -175°; hydrogen bond N11-H···O4 1.80 Å; hydrogen bond N14-H···O24 1.86 Å | 0.02 |
| 3 | C1-O2-C3-O4 0°; O2-C3-C5-C6 3°; C9-C10-N11-C12 -4°; C10-N11-C12-O13 4°; N11-C12-N14-C15 179°; hydrogen bond N11-H···O4 1.79 Å | 0.92 |
| 4 | C1-O2-C3-O4 0°; O2-C3-C5-C6 179°; C9-C10-N11-C12 1°; C10-N11-C12-O13 -6°; N11-C12-N14-C15 175°; hydrogen bond N14-H···O24 1.84 Å | 3.35 |
| 5 | C1-O2-C3-O4 0°; O2-C3-C5-C6 6°; C9-C10-N11-C12 -8°; C10-N11-C12-O13 -14°; N11-C12-N14-C15 -22°; hydrogen bond N11-H···O4 1.81 Å | 3.46 |

## COC(=O)c1ccccc1NN

| conformer | shape | ΔE (kcal/mol) |
| --- | --- | --- |
| 1 | C1-O2-C3-O4 0°; O2-C3-C5-C6 4°; C9-C10-N11-N12 18°; C10-N11-N12-H21 -139°; hydrogen bond N11-H···O4 1.89 Å | 0.00 |
| 2 | C1-O2-C3-O4 0°; O2-C3-C5-C6 4°; C9-C10-N11-N12 14°; C10-N11-N12-H21 46°; hydrogen bond N11-H···O4 1.91 Å | 0.05 |
| 3 | C1-O2-C3-O4 -1°; O2-C3-C5-C6 171°; C9-C10-N11-N12 -20°; C10-N11-N12-H21 -99° | 3.36 |
| 4 | C1-O2-C3-O4 2°; O2-C3-C5-C6 25°; C9-C10-N11-N12 -138°; C10-N11-N12-H21 32°; hydrogen bond N12-H···O4 2.02 Å | 5.60 |